**Bonds broken and formed (calculated, isolated molecules, 298.15 K, bond dissociation enthalpies in kcal/mol, from a machine-learned potential, ±0.5 kcal/mol)**

CS(=O)(=O)CCCCO + N -> CS(=O)(=O)CCCN + CO; broken C-C in CS(=O)(=O)CCCCO 89.1, N-H in N 107.2; formed C-N in CS(=O)(=O)CCCN 87.1, C-H in CO 96.0; ΔH 196.3 - 183.1 = 13.2 kcal/mol